Bond dissociation enthalpies (computed, gas phase, 298.15 K, ±0.5 kcal/mol)

benzyl alcohol (OCc1ccccc1)

bond	radicals formed	bond dissociation enthalpy (kcal/mol)
C-H	OCc1cc[c]cc1 + hydrogen atom ([H])	112.9
C-H	OCc1[c]cccc1 + hydrogen atom ([H])	112.6
C-H	OCc1c[c]ccc1 + hydrogen atom ([H])	112.5
O-H	[O]Cc1ccccc1 + hydrogen atom ([H])	105.1
C-C	[CH2]O + phenyl radical ([c]1ccccc1)	99.0
C-H	O[CH]c1ccccc1 + hydrogen atom ([H])	83.3
C-O	hydroxyl radical ([OH]) + benzyl radical ([CH2]c1ccccc1)	81.3

C=Cc1cccc(N)c1

bond	radicals formed	bond dissociation enthalpy (kcal/mol)
C-C	vinyl radical ([CH]=C) + Nc1c[c]ccc1	115.6
C-H	C=Cc1cc[c]c(N)c1 + hydrogen atom ([H])	113.4
C-H	C=Cc1[c]ccc(N)c1 + hydrogen atom ([H])	113.2
C-H	C=Cc1[c]c(N)ccc1 + hydrogen atom ([H])	112.8
C-H	C=Cc1c[c]cc(N)c1 + hydrogen atom ([H])	112.5
C-H	[CH]=Cc1cccc(N)c1 + hydrogen atom ([H])	110.8
C-N	C=Cc1c[c]ccc1 + amino radical ([NH2])	104.0
C-H	C=[C]c1cccc(N)c1 + hydrogen atom ([H])	103.4
N-H	C=Cc1cccc([NH])c1 + hydrogen atom ([H])	90.9

NC=Cc1ccccc1

bond	radicals formed	bond dissociation enthalpy (kcal/mol)
C-C	[CH]=CN + phenyl radical ([c]1ccccc1)	117.9
C-H	NC=Cc1cc[c]cc1 + hydrogen atom ([H])	112.9
C-H	NC=Cc1c[c]ccc1 + hydrogen atom ([H])	112.2
C-H	NC=Cc1[c]cccc1 + hydrogen atom ([H])	109.6
C-H	N[C]=Cc1ccccc1 + hydrogen atom ([H])	106.6
C-H	NC=[C]c1ccccc1 + hydrogen atom ([H])	106.4
C-N	amino radical ([NH2]) + [CH]=Cc1ccccc1	102.4
N-H	[NH]C=Cc1ccccc1 + hydrogen atom ([H])	83.5

Cc1cccc(C)c1

bond	radicals formed	bond dissociation enthalpy (kcal/mol)
C-H	Cc1[c]ccc(C)c1 + hydrogen atom ([H])	112.8
C-H	Cc1c[c]cc(C)c1 + hydrogen atom ([H])	112.3
C-H	Cc1[c]c(C)ccc1 + hydrogen atom ([H])	112.3
C-C	methyl radical ([CH3]) + Cc1c[c]ccc1	102.9
C-H	[CH2]c1cccc(C)c1 + hydrogen atom ([H])	89.5

Cc1cccc(CN)c1

bond	radicals formed	bond dissociation enthalpy (kcal/mol)
C-H	Cc1cc[c]c(CN)c1 + hydrogen atom ([H])	112.7
C-H	Cc1[c]ccc(CN)c1 + hydrogen atom ([H])	112.6
C-H	Cc1c[c]cc(CN)c1 + hydrogen atom ([H])	112.3
C-H	Cc1[c]c(CN)ccc1 + hydrogen atom ([H])	112.2
C-C	methyl radical ([CH3]) + NCc1c[c]ccc1	103.0
N-H	Cc1cccc(C[NH])c1 + hydrogen atom ([H])	100.0
C-C	Cc1c[c]ccc1 + [CH2]N	94.9
C-H	[CH2]c1cccc(CN)c1 + hydrogen atom ([H])	89.4
C-H	Cc1cccc([CH]N)c1 + hydrogen atom ([H])	80.2
C-N	[CH2]c1cccc(C)c1 + amino radical ([NH2])	73.0

Cc1cccc(OO)c1

bond	radicals formed	bond dissociation enthalpy (kcal/mol)
C-H	Cc1[c]c(OO)ccc1 + hydrogen atom ([H])	114.7
C-H	Cc1cc[c]c(OO)c1 + hydrogen atom ([H])	114.6
C-H	Cc1[c]ccc(OO)c1 + hydrogen atom ([H])	113.5
C-H	Cc1c[c]cc(OO)c1 + hydrogen atom ([H])	112.5
C-C	methyl radical ([CH3]) + OOc1c[c]ccc1	103.2
C-H	[CH2]c1cccc(OO)c1 + hydrogen atom ([H])	89.5
O-H	Cc1cccc(O[O])c1 + hydrogen atom ([H])	85.8
C-O	Cc1c[c]ccc1 + [O]O	83.3
O-O	Cc1cccc([O])c1 + hydroxyl radical ([OH])	22.2

OCc1cccc(F)c1

bond	radicals formed	bond dissociation enthalpy (kcal/mol)
C-F	OCc1c[c]ccc1 + fluorine atom ([F])	126.3
C-H	OCc1cc[c]c(F)c1 + hydrogen atom ([H])	115.4
C-H	OCc1[c]c(F)ccc1 + hydrogen atom ([H])	115.1
C-H	OCc1[c]ccc(F)c1 + hydrogen atom ([H])	114.4
C-H	OCc1c[c]cc(F)c1 + hydrogen atom ([H])	112.8
O-H	[O]Cc1cccc(F)c1 + hydrogen atom ([H])	105.1
C-C	[CH2]O + Fc1c[c]ccc1	99.2
C-H	O[CH]c1cccc(F)c1 + hydrogen atom ([H])	83.0
C-O	hydroxyl radical ([OH]) + [CH2]c1cccc(F)c1	81.1